Bond dissociation enthalpies (calculated, gas phase, 298.15 K, some bonds left out, ±1.8 kJ/mol):

OC(Cl)C(F)(F)F:

bond  radicals formed                           bond dissociation enthalpy (kJ/mol)
C-Cl  O[CH]C(F)(F)F + chlorine atom ([Cl])      334.2
C-C   O[CH]Cl + F[C](F)F                        383.0
C-O   hydroxyl radical ([OH]) + FC(F)(F)[CH]Cl  398.4
C-H   O[C](Cl)C(F)(F)F + hydrogen atom ([H])    405.2
O-H   [O]C(Cl)C(F)(F)F + hydrogen atom ([H])    460.6
C-F   OC(Cl)[C](F)F + fluorine atom ([F])       524.1

OC(Cl)C1CC1:

bond  radicals formed                        bond dissociation enthalpy (kJ/mol)
C-Cl  O[CH]C1CC1 + chlorine atom ([Cl])      346.6
C-H   O[C](Cl)C1CC1 + hydrogen atom ([H])    391.4
C-O   hydroxyl radical ([OH]) + Cl[CH]C1CC1  392.3
C-C   O[CH]Cl + [CH]1CC1                     406.1
C-H   OC(Cl)[C]1CC1 + hydrogen atom ([H])    443.6
O-H   [O]C(Cl)C1CC1 + hydrogen atom ([H])    446.4
C-H   OC(Cl)C1[CH]C1 + hydrogen atom ([H])   456.5

OC(Cl)C1CCC1:

bond  radicals formed                         bond dissociation enthalpy (kJ/mol)
C-Cl  O[CH]C1CCC1 + chlorine atom ([Cl])      351.8
C-C   O[CH]Cl + [CH]1CCC1                     375.6
C-H   O[C](Cl)C1CCC1 + hydrogen atom ([H])    395.4
C-O   hydroxyl radical ([OH]) + Cl[CH]C1CCC1  398.9
C-H   OC(Cl)[C]1CCC1 + hydrogen atom ([H])    410.6
C-H   OC(Cl)C1C[CH]C1 + hydrogen atom ([H])   418.8
C-H   OC(Cl)C1[CH]CC1 + hydrogen atom ([H])   420.3
O-H   [O]C(Cl)C1CCC1 + hydrogen atom ([H])    440.9

OC(Cl)C1CO1:

bond  radicals formed                        bond dissociation enthalpy (kJ/mol)
C-Cl  O[CH]C1CO1 + chlorine atom ([Cl])      336.6
C-C   O[CH]Cl + [CH]1CO1                     394.7
C-H   O[C](Cl)C1CO1 + hydrogen atom ([H])    397.9
C-O   hydroxyl radical ([OH]) + Cl[CH]C1CO1  400.7
C-H   OC(Cl)[C]1CO1 + hydrogen atom ([H])    436.3
C-H   OC(Cl)C1[CH]O1 + hydrogen atom ([H])   440.0
O-H   [O]C(Cl)C1CO1 + hydrogen atom ([H])    454.0

OC(Cl)OC(F)(F)F:

bond  radicals formed                            bond dissociation enthalpy (kJ/mol)
C-Cl  O[CH]OC(F)(F)F + chlorine atom ([Cl])      344.3
C-O   O[CH]Cl + [O]C(F)(F)F                      403.1
C-H   O[C](Cl)OC(F)(F)F + hydrogen atom ([H])    412.0
C-O   hydroxyl radical ([OH]) + FC(F)(F)O[CH]Cl  420.1
O-H   [O]C(Cl)OC(F)(F)F + hydrogen atom ([H])    465.2
C-F   OC(Cl)O[C](F)F + fluorine atom ([F])       529.8

OC(Cl)c1cccs1:

bond  radicals formed                          bond dissociation enthalpy (kJ/mol)
C-Cl  O[CH]c1cccs1 + chlorine atom ([Cl])      290.5
C-O   hydroxyl radical ([OH]) + Cl[CH]c1cccs1  340.2
C-H   O[C](Cl)c1cccs1 + hydrogen atom ([H])    352.3
C-C   O[CH]Cl + [c]1cccs1                      432.2
O-H   [O]C(Cl)c1cccs1 + hydrogen atom ([H])    449.1
C-H   OC(Cl)c1c[c]cs1 + hydrogen atom ([H])    483.8
C-H   OC(Cl)c1[c]ccs1 + hydrogen atom ([H])    486.7
C-H   OC(Cl)c1cc[c]s1 + hydrogen atom ([H])    492.0

OC([SiH3])Cl:

bond  radicals formed                         bond dissociation enthalpy (kJ/mol)
C-Cl  O[CH][SiH3] + chlorine atom ([Cl])      322.6
C-Si  O[CH]Cl + [SiH3]                        324.4
C-O   hydroxyl radical ([OH]) + [SiH3][CH]Cl  368.9
C-H   O[C]([SiH3])Cl + hydrogen atom ([H])    372.8
Si-H  OC([SiH2])Cl + hydrogen atom ([H])      386.9
O-H   [O]C([SiH3])Cl + hydrogen atom ([H])    397.5

C=C(C)C(O)S:

bond  radicals formed                        bond dissociation enthalpy (kJ/mol)
C-S   C=C(C)[CH]O + sulfanyl radical ([SH])  246.1
C-O   C=C(C)[CH]S + hydroxyl radical ([OH])  334.6
C-H   C=C(C)[C](O)S + hydrogen atom ([H])    340.3
S-H   C=C(C)C(O)[S] + hydrogen atom ([H])    367.8
C-H   [CH2]C(=C)C(O)S + hydrogen atom ([H])  374.5
C-C   C=[C]C + O[CH]S                        387.3
C-C   C=[C]C(O)S + methyl radical ([CH3])    424.1
O-H   C=C(C)C([O])S + hydrogen atom ([H])    432.7
C-H   [CH]=C(C)C(O)S + hydrogen atom ([H])   470.0